# Conformers, computed (isolated molecules, atoms numbered as in the SMILES, hydrogens last, machine-learned potential, ±0.4 kJ/mol)

## C[Si](C)(C)[C@H](CC=O)Cc1ccc(C#N)cc1

| conformer | shape | ΔE (kJ/mol) |
| --- | --- | --- |
| 1 | C1-Si2-C5-C6 -140°; Si2-C5-C6-C7 -65°; C5-C6-C7-O8 6°; Si2-C5-C9-C10 -177°; C5-C9-C10-C11 -106° | 0.00 |
| 2 | C1-Si2-C5-C6 -161°; Si2-C5-C6-C7 162°; C5-C6-C7-O8 -8°; Si2-C5-C9-C10 -64°; C5-C9-C10-C11 -62° | 0.33 |
| 3 | C1-Si2-C5-C6 -65°; Si2-C5-C6-C7 166°; C5-C6-C7-O8 112°; Si2-C5-C9-C10 63°; C5-C9-C10-C11 -101° | 3.43 |
| 4 | C1-Si2-C5-C6 79°; Si2-C5-C6-C7 84°; C5-C6-C7-O8 9°; Si2-C5-C9-C10 -61°; C5-C9-C10-C11 -60° | 3.71 |
| 5 | C1-Si2-C5-C6 66°; Si2-C5-C6-C7 168°; C5-C6-C7-O8 137°; Si2-C5-C9-C10 -163°; C5-C9-C10-C11 -109° | 6.24 |

## C[Si](C)(C)[C@H](CC=O)Cc1ccc([N+](=O)[O-])cc1

| conformer | shape | ΔE (kJ/mol) |
| --- | --- | --- |
| 1 | C1-Si2-C5-C6 101°; Si2-C5-C6-C7 -65°; C5-C6-C7-O8 5°; Si2-C5-C9-C10 -176°; C5-C9-C10-C11 69° | 0.00 |
| 2 | C1-Si2-C5-C6 178°; Si2-C5-C6-C7 166°; C5-C6-C7-O8 111°; Si2-C5-C9-C10 64°; C5-C9-C10-C11 -101° | 3.53 |
| 3 | C1-Si2-C5-C6 -40°; Si2-C5-C6-C7 84°; C5-C6-C7-O8 9°; Si2-C5-C9-C10 -61°; C5-C9-C10-C11 -60° | 3.70 |
| 4 | C1-Si2-C5-C6 177°; Si2-C5-C6-C7 148°; C5-C6-C7-O8 -18°; Si2-C5-C9-C10 -179°; C5-C9-C10-C11 -99° | 3.76 |
| 5 | C1-Si2-C5-C6 -163°; Si2-C5-C6-C7 171°; C5-C6-C7-O8 120°; Si2-C5-C9-C10 -59°; C5-C9-C10-C11 -63° | 4.72 |

## C[Si](C)(C)[C@H](CCl)CC=O

| conformer | shape | ΔE (kJ/mol) |
| --- | --- | --- |
| 1 | C1-Si2-C5-C6 87°; Si2-C5-C6-Cl7 -62°; Si2-C5-C8-C9 -161°; C5-C8-C9-O10 5° | 0.00 |
| 2 | C1-Si2-C5-C6 24°; Si2-C5-C6-Cl7 64°; Si2-C5-C8-C9 64°; C5-C8-C9-O10 -2° | 5.67 |
| 3 | C1-Si2-C5-C6 -60°; Si2-C5-C6-Cl7 171°; Si2-C5-C8-C9 -79°; C5-C8-C9-O10 128° | 6.18 |
| 4 | C1-Si2-C5-C6 -172°; Si2-C5-C6-Cl7 -180°; Si2-C5-C8-C9 -140°; C5-C8-C9-O10 26° | 7.87 |
| 5 | C1-Si2-C5-C6 -148°; Si2-C5-C6-Cl7 -64°; Si2-C5-C8-C9 -64°; C5-C8-C9-O10 119° | 7.87 |

## C[Si](C)(C)[C@H](CN)CC=O

| conformer | shape | ΔE (kJ/mol) |
| --- | --- | --- |
| 1 | C1-Si2-C5-C6 48°; Si2-C5-C6-N7 172°; C5-C6-N7-H23 176°; Si2-C5-C8-C9 -84°; C5-C8-C9-O10 -7° | 0.00 |
| 2 | C1-Si2-C5-C6 158°; Si2-C5-C6-N7 56°; C5-C6-N7-H23 66°; Si2-C5-C8-C9 -163°; C5-C8-C9-O10 9° | 1.86 |
| 3 | C1-Si2-C5-C6 -61°; Si2-C5-C6-N7 171°; C5-C6-N7-H23 165°; Si2-C5-C8-C9 -170°; C5-C8-C9-O10 -142° | 3.54 |
| 4 | C1-Si2-C5-C6 -171°; Si2-C5-C6-N7 176°; C5-C6-N7-H23 -54°; Si2-C5-C8-C9 -159°; C5-C8-C9-O10 -131° | 6.23 |
| 5 | C1-Si2-C5-C6 176°; Si2-C5-C6-N7 -76°; C5-C6-N7-H23 -172°; Si2-C5-C8-C9 -85°; C5-C8-C9-O10 -7° | 7.00 |